Conformers of C[C@@H](c1ccnc2ccccc12)[C@@H]1CC[C@@H]2CCN[C@@H]21, calculated (gas phase, atoms numbered as in the SMILES, hydrogens last, ±0.1 kcal/mol):

| conformer | shape | ΔE (kcal/mol) |
| --- | --- | --- |
| 1 | C1-C2-C3-C4 46°; C1-C2-C13-C14 -176° | 0.00 |
| 2 | C1-C2-C3-C4 -115°; C1-C2-C13-C14 -178° | 1.37 |
| 3 | C1-C2-C3-C4 69°; C1-C2-C13-C14 179° | 1.70 |
| 4 | C1-C2-C3-C4 38°; C1-C2-C13-C14 57° | 3.52 |